**Bonds broken and formed (calculated, isolated molecules, 298.15 K, bond dissociation enthalpies in kcal/mol, machine-learned potential, ±0.5 kcal/mol)**

2-dimethylaminofuran (CN(C)c1ccco1) + methane (C) → Cc1ccc(N(C)C)o1 + hydrogen ([H][H])
Broken: C-H in 2-dimethylaminofuran (CN(C)c1ccco1) 120.1, C-H in methane (C) 104.7
Formed: C-C in Cc1ccc(N(C)C)o1 112.9, H-H in hydrogen ([H][H]) 104.1
ΔH = 224.8 - 217.0 = 7.8 kcal/mol

2-methoxymethylfuran (COCc1ccco1) + hydrogen bromide (Br) → BrCc1ccco1 + methanol (CO)
Broken: C-O in 2-methoxymethylfuran (COCc1ccco1) 68.8, Br-H in hydrogen bromide (Br) 87.2
Formed: C-Br in BrCc1ccco1 54.5, O-H in methanol (CO) 104.7
ΔH = 156.0 - 159.2 = -3.2 kcal/mol

COc1ccc(CN)o1 + chloromethane (CCl) → dimethyl ether (COC) + NCc1ccc(Cl)o1
Broken: O-C in COc1ccc(CN)o1 108.9, C-Cl in chloromethane (CCl) 83.6
Formed: O-C in dimethyl ether (COC) 83.5, C-Cl in NCc1ccc(Cl)o1 101.1
ΔH = 192.5 - 184.6 = 7.9 kcal/mol